Computed isomers (isolated molecules, 298.15 K)

**C16H26N2O3Si (±0.3 kcal/mol)**

isomer,ΔH relative to the lowest isomer listed (kcal/mol)
C[Si](C)(C)c1ccoc1NC(=O)[C@H]1NCC[C@H]2COCC[C@@H]21,0.4
C[Si](C)(C)c1ccoc1NC(=O)[C@H]1NCC[C@H]2COCC[C@H]21,0.0
C[Si](C)(C)c1ccoc1NC(=O)[C@H]1NCC[C@@H]2COCC[C@@H]21,7.7
C[Si](C)(C)c1ccoc1NC(=O)[C@H]1NCC[C@@H]2COCC[C@H]21,4.8

**C7H13NO2 (±0.2 kcal/mol)**

isomer,ΔH relative to the lowest isomer listed (kcal/mol)
O=C[C@H]1CCC[C@@H](CO)N1,0.0
O=C[C@H]1CCC[C@H](CO)N1,2.5

**C9H12O (±0.2 kcal/mol)**

isomer,ΔH relative to the lowest isomer listed (kcal/mol)
C=C/C=C\[C@H](C=O)C(=C)C,0.6
C=C/C=C/[C@H](C=O)C(=C)C,0.0

**C10H12FN5O3S (±0.9 kcal/mol)**

isomer,ΔH relative to the lowest isomer listed (kcal/mol)
CC(C)(/C(=N/O)c1nnsc1C#N)[C@H](C(N)=O)[C@H](O)F,22.5
Cc1c(S(C)(=O)=O)cnc(N(C)Cc2nnon2)c1F,52.1
CC(=O)c1nnc(/C(F)=C\[C@]2(S)NCCO2)n1C(N)=O,0.0

**C15H19NO2S (±0.8 kcal/mol)**

isomer,ΔH relative to the lowest isomer listed (kcal/mol)
CO[C@H](OCc1ccccc1)c1cc(N(C)C)cs1,45.4
O=C(Oc1ccncc1)[C@H]1CCC[C@H]2SCCC[C@@H]21,0.0
C#Cc1cccc(NS(=O)(=O)C2CCCCCC2)c1,51.7
c1cnc2c(c1)C[C@H]2O[C@H]1CC[C@H]2OCSC[C@@H]2C1,46.9
CCn1ccc([C@](C)(c2ccccc2)S(C)(=O)=O)c1,22.2
O=C(C[C@H]1CCCOC1)c1cccc2c1NCSC2,15.2

**C5H9F3O3 (±0.5 kcal/mol)**

isomer,ΔH relative to the lowest isomer listed (kcal/mol)
OCCC[C@H](O)OC(F)(F)F,3.2
COC[C@H](CO)OC(F)(F)F,20.8
OCCCC(O)(O)C(F)(F)F,0.1
CO[C@](O)(CO)CC(F)(F)F,9.0
CC[C@H](O)[C@H](O)OC(F)(F)F,0.0
OCC(CO)COC(F)(F)F,10.9
COCOCOCC(F)(F)F,31.8
CO[C@H](CO)COC(F)(F)F,21.0
COC(COC(F)(F)F)OC,25.5
OCCOCOCC(F)(F)F,25.4
OCCCOCOC(F)(F)F,16.3
COC[C@H](O)[C@H](O)C(F)(F)F,18.1

**C11H12OS (±0.2 kcal/mol)**

isomer,ΔH relative to the lowest isomer listed (kcal/mol)
C=C[C@H]1CC[C@H](c2cccs2)C1=O,0.0
C=C[C@H]1CC[C@@H](c2cccs2)C1=O,0.5

**C4H4ClNO4 (±0.2 kcal/mol)**

isomer,ΔH relative to the lowest isomer listed (kcal/mol)
O=C(O)CC(=O)O/N=C\Cl,0.0
O=C(O)CC(=O)O/N=C/Cl,1.3